**Enthalpies of homolysis, computed (gas phase, 298.15 K, machine-learned potential, ±2 kJ/mol)**

O=CCNS(=O)(=O)CCc1ccccc1

bond: radicals formed | enthalpy of homolysis (kJ/mol)
N-S: [NH]CC=O + O=[S](=O)CCc1ccccc1 | 312
C-S: O=CCN[S](=O)=O + [CH2]Cc1ccccc1 | 320
C-C: [CH]=O (formyl radical) + [CH2]NS(=O)(=O)CCc1ccccc1 | 322
C-C: [CH2]S(=O)(=O)NCC=O + [CH2]c1ccccc1 (benzyl radical) | 339
C-H: O=C[CH]NS(=O)(=O)CCc1ccccc1 + [H] (hydrogen atom) | 340
C-N: [CH2]C=O + [NH]S(=O)(=O)CCc1ccccc1 | 342
C-H: O=CCNS(=O)(=O)C[CH]c1ccccc1 + [H] (hydrogen atom) | 372
C-H: O=[C]CNS(=O)(=O)CCc1ccccc1 + [H] (hydrogen atom) | 373
C-H: O=CCNS(=O)(=O)[CH]Cc1ccccc1 + [H] (hydrogen atom) | 414
C-C: [CH2]CS(=O)(=O)NCC=O + [c]1ccccc1 (phenyl radical) | 430
N-H: O=CC[N]S(=O)(=O)CCc1ccccc1 + [H] (hydrogen atom) | 434
C-H: O=CCNS(=O)(=O)CCc1c[c]ccc1 + [H] (hydrogen atom) | 471
C-H: O=CCNS(=O)(=O)CCc1cc[c]cc1 + [H] (hydrogen atom) | 473
C-H: O=CCNS(=O)(=O)CCc1[c]cccc1 + [H] (hydrogen atom) | 475

O=CCNS(=O)(=O)CF

C-S: O=CCN[S](=O)=O + [CH2]F | 297
N-S: [NH]CC=O + O=[S](=O)CF | 320
C-C: [CH]=O (formyl radical) + [CH2]NS(=O)(=O)CF | 330
C-H: O=C[CH]NS(=O)(=O)CF + [H] (hydrogen atom) | 344
C-N: [CH2]C=O + [NH]S(=O)(=O)CF | 355
C-H: O=[C]CNS(=O)(=O)CF + [H] (hydrogen atom) | 382
C-H: O=CCNS(=O)(=O)[CH]F + [H] (hydrogen atom) | 424
N-H: O=CC[N]S(=O)(=O)CF + [H] (hydrogen atom) | 441
C-F: [CH2]S(=O)(=O)NCC=O + [F] (fluorine atom) | 457

O=CCS(=O)(=O)NCBr

C-S: [CH2]C=O + O=[S](=O)NCBr | 278
C-Br: [CH2]NS(=O)(=O)CC=O + [Br] (bromine atom) | 283
N-S: O=CC[S](=O)=O + [NH]CBr | 324
C-C: [CH]=O (formyl radical) + [CH2]S(=O)(=O)NCBr | 350
C-H: O=[C]CS(=O)(=O)NCBr + [H] (hydrogen atom) | 378
C-N: [NH]S(=O)(=O)CC=O + [CH2]Br | 382
C-H: O=C[CH]S(=O)(=O)NCBr + [H] (hydrogen atom) | 402
C-H: O=CCS(=O)(=O)N[CH]Br + [H] (hydrogen atom) | 410
N-H: O=CCS(=O)(=O)[N]CBr + [H] (hydrogen atom) | 449

O=CCS(=O)(=O)NCC(=O)O

C-S: [CH2]C=O + O=C(O)CN[S](=O)=O | 276
N-S: O=CC[S](=O)=O + [NH]CC(=O)O | 322
C-C: [CH]=O (formyl radical) + [CH2]S(=O)(=O)NCC(=O)O | 351
C-N: [NH]S(=O)(=O)CC=O + [CH2]C(=O)O | 361
C-H: O=CCS(=O)(=O)N[CH]C(=O)O + [H] (hydrogen atom) | 367
C-C: [CH2]NS(=O)(=O)CC=O + O=[C]O | 369
C-H: O=[C]CS(=O)(=O)NCC(=O)O + [H] (hydrogen atom) | 377
C-H: O=C[CH]S(=O)(=O)NCC(=O)O + [H] (hydrogen atom) | 401
N-H: O=CCS(=O)(=O)[N]CC(=O)O + [H] (hydrogen atom) | 446
C-O: O=[C]CNS(=O)(=O)CC=O + [OH] (hydroxyl radical) | 461
O-H: [O]C(=O)CNS(=O)(=O)CC=O + [H] (hydrogen atom) | 468

O=CCS(=O)(=O)NCC(F)(F)F

C-S: [CH2]C=O + O=[S](=O)NCC(F)(F)F | 270
N-S: O=CC[S](=O)=O + [NH]CC(F)(F)F | 316
C-C: [CH]=O (formyl radical) + [CH2]S(=O)(=O)NCC(F)(F)F | 344
C-H: O=[C]CS(=O)(=O)NCC(F)(F)F + [H] (hydrogen atom) | 373
C-N: [NH]S(=O)(=O)CC=O + [CH2]C(F)(F)F | 375
C-C: [CH2]NS(=O)(=O)CC=O + F[C](F)F | 390
C-H: O=C[CH]S(=O)(=O)NCC(F)(F)F + [H] (hydrogen atom) | 399
C-H: O=CCS(=O)(=O)N[CH]C(F)(F)F + [H] (hydrogen atom) | 404
N-H: O=CCS(=O)(=O)[N]CC(F)(F)F + [H] (hydrogen atom) | 430
C-F: O=CCS(=O)(=O)NC[C](F)F + [F] (fluorine atom) | 532

O=CCS(=O)(=O)NCCl

C-S: [CH2]C=O + O=[S](=O)NCCl | 278
N-S: O=CC[S](=O)=O + [NH]CCl | 323
C-Cl: [CH2]NS(=O)(=O)CC=O + [Cl] (chlorine atom) | 341
C-C: [CH]=O (formyl radical) + [CH2]S(=O)(=O)NCCl | 350
C-N: [NH]S(=O)(=O)CC=O + [CH2]Cl | 378
C-H: O=[C]CS(=O)(=O)NCCl + [H] (hydrogen atom) | 378
C-H: O=C[CH]S(=O)(=O)NCCl + [H] (hydrogen atom) | 402
C-H: O=CCS(=O)(=O)N[CH]Cl + [H] (hydrogen atom) | 408
N-H: O=CCS(=O)(=O)[N]CCl + [H] (hydrogen atom) | 448

O=CCS(=O)(=O)NCF

C-S: [CH2]C=O + O=[S](=O)NCF | 279
N-S: O=CC[S](=O)=O + [NH]CF | 323
C-C: [CH]=O (formyl radical) + [CH2]S(=O)(=O)NCF | 350
C-H: O=[C]CS(=O)(=O)NCF + [H] (hydrogen atom) | 377
C-H: O=C[CH]S(=O)(=O)NCF + [H] (hydrogen atom) | 403
C-N: [NH]S(=O)(=O)CC=O + [CH2]F | 405
C-H: O=CCS(=O)(=O)N[CH]F + [H] (hydrogen atom) | 427
N-H: O=CCS(=O)(=O)[N]CF + [H] (hydrogen atom) | 449
C-F: [CH2]NS(=O)(=O)CC=O + [F] (fluorine atom) | 473

O=CCS(=O)(=O)NC[N+](=O)[O-]

C-N: [CH2]NS(=O)(=O)CC=O + O=[N+][O-] | 242
C-S: [CH2]C=O + O=[N+]([O-])CN[S](=O)=O | 281
N-S: O=CC[S](=O)=O + [NH]C[N+](=O)[O-] | 320
C-C: [CH]=O (formyl radical) + [CH2]S(=O)(=O)NC[N+](=O)[O-] | 352
C-H: O=[C]CS(=O)(=O)NC[N+](=O)[O-] + [H] (hydrogen atom) | 379
C-N: [NH]S(=O)(=O)CC=O + [CH2][N+](=O)[O-] | 383
C-H: O=CCS(=O)(=O)N[CH][N+](=O)[O-] + [H] (hydrogen atom) | 389
C-H: O=C[CH]S(=O)(=O)NC[N+](=O)[O-] + [H] (hydrogen atom) | 403
N-H: O=CCS(=O)(=O)[N]C[N+](=O)[O-] + [H] (hydrogen atom) | 457